Calculated enthalpies of homolysis (gas phase, 298.15 K, some bonds left out, ±2 kJ/mol)

N=CC=Cc1ccc(Cl)cc1

bond  radicals formed              enthalpy of homolysis (kJ/mol)
N-H   [N]=CC=Cc1ccc(Cl)cc1 + [H]   382.9
C-H   N=[C]C=Cc1ccc(Cl)cc1 + [H]   405.4
C-Cl  N=CC=Cc1cc[c]cc1 + [Cl]      406.4
C-C   [CH]=N + [CH]=Cc1ccc(Cl)cc1  436.3
C-H   N=CC=[C]c1ccc(Cl)cc1 + [H]   440.0
C-H   N=C[C]=Cc1ccc(Cl)cc1 + [H]   447.4
C-H   N=CC=Cc1[c]cc(Cl)cc1 + [H]   471.4
C-H   N=CC=Cc1c[c]c(Cl)cc1 + [H]   479.1
C-C   [CH]=CC=N + Clc1cc[c]cc1     496.5

N=CC=Cc1ccco1

bond  radicals formed         enthalpy of homolysis (kJ/mol)
N-H   [N]=CC=Cc1ccco1 + [H]   381.9
C-H   N=[C]C=Cc1ccco1 + [H]   404.5
C-C   [CH]=N + [CH]=Cc1ccco1  443.9
C-H   N=CC=[C]c1ccco1 + [H]   445.0
C-H   N=C[C]=Cc1ccco1 + [H]   457.2
C-H   N=CC=Cc1cc[c]o1 + [H]   501.8
C-H   N=CC=Cc1[c]cco1 + [H]   502.4
C-H   N=CC=Cc1c[c]co1 + [H]   502.6
C-C   [CH]=CC=N + [c]1ccco1   536.6

N=CC=Cc1cccs1

bond  radicals formed         enthalpy of homolysis (kJ/mol)
C-H   N=[C]C=Cc1cccs1 + [H]   380.4
N-H   [N]=CC=Cc1cccs1 + [H]   382.5
C-H   N=CC=[C]c1cccs1 + [H]   434.8
C-C   [CH]=N + [CH]=Cc1cccs1  439.8
C-H   N=C[C]=Cc1cccs1 + [H]   452.4
C-H   N=CC=Cc1c[c]cs1 + [H]   484.2
C-H   N=CC=Cc1[c]ccs1 + [H]   484.2
C-H   N=CC=Cc1cc[c]s1 + [H]   492.2
C-C   [CH]=CC=N + [c]1cccs1   519.6

N=CC=Cc1ccncc1

bond  radicals formed          enthalpy of homolysis (kJ/mol)
C-H   N=[C]C=Cc1ccncc1 + [H]   380.7
N-H   [N]=CC=Cc1ccncc1 + [H]   383.4
C-C   [CH]=N + [CH]=Cc1ccncc1  435.4
C-H   N=CC=[C]c1ccncc1 + [H]   441.9
C-H   N=C[C]=Cc1ccncc1 + [H]   447.1
C-H   N=CC=Cc1c[c]ncc1 + [H]   449.5
C-H   N=CC=Cc1[c]cncc1 + [H]   474.8
C-C   [CH]=CC=N + [c]1ccncc1   490.2

NC(=O)C=CC=NF

bond  radicals formed         enthalpy of homolysis (kJ/mol)
F-N   [N]=CC=CC(N)=O + [F]    287.3
C-N   [NH2] + O=[C]C=CC=NF    414.7
C-C   N[C]=O + [CH]=CC=NF     416.5
C-H   NC(=O)C=[C]C=NF + [H]   439.1
C-H   NC(=O)[C]=CC=NF + [H]   462.0
N-H   [NH]C(=O)C=CC=NF + [H]  468.4

NC=CC=NC(N)=O

bond  radicals formed          enthalpy of homolysis (kJ/mol)
C-N   [N]=CC=CN + N[C]=O       351.5
C-N   NC=CC=N[C]=O + [NH2]     357.2
N-H   [NH]C=CC=NC(N)=O + [H]   385.5
C-H   NC=C[C]=NC(N)=O + [H]    438.2
C-H   N[C]=CC=NC(N)=O + [H]    460.2
C-N   [NH2] + [CH]=CC=NC(N)=O  466.1
N-H   [NH]C(=O)N=CC=CN + [H]   470.1
C-H   NC=[C]C=NC(N)=O + [H]    486.7
C-C   [CH]=CN + [CH]=NC(N)=O   497.0

NCC=CC=NB(O)O

bond  radicals formed           enthalpy of homolysis (kJ/mol)
C-N   [NH2] + [CH2]C=CC=NB(O)O  280.5
C-H   N[CH]C=CC=NB(O)O + [H]    300.0
C-H   NCC=C[C]=NB(O)O + [H]     391.7
C-C   [CH2]N + [CH]=CC=NB(O)O   396.8
N-H   [NH]CC=CC=NB(O)O + [H]    420.2
C-C   [CH]=CCN + [CH]=NB(O)O    423.0
B-N   [N]=CC=CCN + O[B]O        443.6
C-H   NCC=[C]C=NB(O)O + [H]     446.0
C-H   NC[C]=CC=NB(O)O + [H]     457.4
O-H   NCC=CC=NB([O])O + [H]     469.3
B-O   NCC=CC=N[B]O + [OH]       545.7

NCC=CC=NC(=O)O

bond  radicals formed            enthalpy of homolysis (kJ/mol)
C-N   [NH2] + [CH2]C=CC=NC(=O)O  280.5
C-H   N[CH]C=CC=NC(=O)O + [H]    295.2
C-N   [N]=CC=CCN + O=[C]O        347.1
C-O   NCC=CC=N[C]=O + [OH]       359.2
C-C   [CH2]N + [CH]=CC=NC(=O)O   402.1
N-H   [NH]CC=CC=NC(=O)O + [H]    421.5
C-H   NCC=C[C]=NC(=O)O + [H]     421.7
O-H   NCC=CC=NC([O])=O + [H]     454.7
C-H   NC[C]=CC=NC(=O)O + [H]     455.8
C-C   [CH]=CCN + [CH]=NC(=O)O    456.9
C-H   NCC=[C]C=NC(=O)O + [H]     471.1